Calculated bond dissociation enthalpies (gas phase, 298.15 K, some bonds left out, ±0.03 eV)

COC(=O)C(S)SC1CCCC(C(=O)Nc2ccccn2)SC1

bond: radicals formed, bond dissociation enthalpy (eV)
C-H: COC(=O)C(S)SC1CCCC(C(=O)Nc2cc[c]cn2)SC1 + [H], 4.997
C-H: COC(=O)C(S)SC1CCCC(C(=O)Nc2[c]cccn2)SC1 + [H], 4.983
C-H: COC(=O)C(S)SC1CCCC(C(=O)Nc2c[c]ccn2)SC1 + [H], 4.909
C-N: COC(=O)C(S)SC1CCCC(C([NH])=O)SC1 + [c]1ccccn1, 4.843
C-H: COC(=O)C(S)SC1CCCC(C(=O)Nc2ccc[c]n2)SC1 + [H], 4.716
N-H: COC(=O)C(S)SC1CCCC(C(=O)[N]c2ccccn2)SC1 + [H], 4.616
C-H: [CH2]OC(=O)C(S)SC1CCCC(C(=O)Nc2ccccn2)SC1 + [H], 4.425
C-O: C[O] + O=[C]C(S)SC1CCCC(C(=O)Nc2ccccn2)SC1, 4.386
C-H: COC(=O)C(S)SC1CC[CH]C(C(=O)Nc2ccccn2)SC1 + [H], 4.285
C-H: COC(=O)C(S)SC1[CH]CCC(C(=O)Nc2ccccn2)SC1 + [H], 4.243
C-H: COC(=O)C(S)SC1C[CH]CC(C(=O)Nc2ccccn2)SC1 + [H], 4.242
C-H: COC(=O)C(S)SC1[CH]SC(C(=O)Nc2ccccn2)CCC1 + [H], 4.100
C-H: COC(=O)C(S)S[C]1CCCC(C(=O)Nc2ccccn2)SC1 + [H], 3.976
C-N: COC(=O)C(S)SC1CCCC([C]=O)SC1 + [NH]c1ccccn1, 3.930
S-H: COC(=O)C([S])SC1CCCC(C(=O)Nc2ccccn2)SC1 + [H], 3.765
C-H: COC(=O)C(S)SC1CCC[C](C(=O)Nc2ccccn2)SC1 + [H], 3.661
C-C: CO[C]=O + O=C(Nc1ccccn1)C1CCCC(S[CH]S)CS1, 3.545
C-H: COC(=O)[C](S)SC1CCCC(C(=O)Nc2ccccn2)SC1 + [H], 3.489
C-C: COC(=O)C(S)SC1CCC[CH]SC1 + O=[C]Nc1ccccn1, 3.488
C-S: COC(=O)C([S])S + O=C(Nc1ccccn1)C1CCC[CH]CS1, 3.104
C-S: COC(=O)[CH]SC1CCCC(C(=O)Nc2ccccn2)SC1 + [SH], 2.627
C-S: COC(=O)[CH]S + O=C(Nc1ccccn1)C1CCCC([S])CS1, 2.524

COC(=O)C(c1cc[nH]n1)C1CO1

C-H: COC(=O)C(c1[c]c[nH]n1)C1CO1 + [H], 5.278
C-H: COC(=O)C(c1c[c][nH]n1)C1CO1 + [H], 5.184
N-H: COC(=O)C(C1=N[N]C=C1)C1CO1 + [H], 4.656
C-H: COC(=O)C(c1cc[nH]n1)C1[CH]O1 + [H], 4.523
C-H: COC(=O)C([C]1CO1)c1cc[nH]n1 + [H], 4.486
C-O: C[O] + O=[C]C(c1cc[nH]n1)C1CO1, 4.365
C-C: COC(=O)[CH]C1CO1 + [c]1cc[nH]n1, 4.354
C-H: [CH2]OC(=O)C(c1cc[nH]n1)C1CO1 + [H], 4.326
C-O: [CH3] + [O]C(=O)C(c1cc[nH]n1)C1CO1, 3.811
C-H: COC(=O)[C](c1cc[nH]n1)C1CO1 + [H], 3.773
C-C: CO[C]=O + [CH](c1cc[nH]n1)C1CO1, 3.501
C-C: COC(=O)[CH]c1cc[nH]n1 + [CH]1CO1, 3.460

COC(=O)C(c1ccc(C#N)nn1)C(C)C

C-C: COC(=O)C(c1cc[c]nn1)C(C)C + [C]#N, 5.470
C-H: COC(=O)C(c1[c]cc(C#N)nn1)C(C)C + [H], 4.903
C-H: COC(=O)C(c1c[c]c(C#N)nn1)C(C)C + [H], 4.889
C-H: [CH2]C(C)C(C(=O)OC)c1ccc(C#N)nn1 + [H], 4.429
C-O: C[O] + CC(C)C([C]=O)c1ccc(C#N)nn1, 4.405
C-H: [CH2]OC(=O)C(c1ccc(C#N)nn1)C(C)C + [H], 4.332
C-H: COC(=O)C([C](C)C)c1ccc(C#N)nn1 + [H], 4.244
C-C: COC(=O)[CH]C(C)C + N#Cc1cc[c]nn1, 4.182
C-C: C[CH]C(C(=O)OC)c1ccc(C#N)nn1 + [CH3], 3.882
C-O: [CH3] + CC(C)C(C([O])=O)c1ccc(C#N)nn1, 3.875
C-H: COC(=O)[C](c1ccc(C#N)nn1)C(C)C + [H], 3.848
C-C: CO[C]=O + CC(C)[CH]c1ccc(C#N)nn1, 3.513
C-C: COC(=O)[CH]c1ccc(C#N)nn1 + C[CH]C, 3.256

COC(=O)C1(C#N)CNC(F)(Br)C1

C-F: COC(=O)C1(C#N)CN[C](Br)C1 + [F], 4.774
C-C: COC(=O)[C]1CNC(F)(Br)C1 + [C]#N, 4.528
C-O: C[O] + N#CC1([C]=O)CNC(F)(Br)C1, 4.414
C-H: [CH2]OC(=O)C1(C#N)CNC(F)(Br)C1 + [H], 4.359
C-H: COC(=O)C1(C#N)[CH]C(F)(Br)NC1 + [H], 4.256
N-H: COC(=O)C1(C#N)C[N]C(F)(Br)C1 + [H], 4.224
C-H: COC(=O)C1(C#N)[CH]NC(F)(Br)C1 + [H], 4.038
C-O: [CH3] + N#CC1(C([O])=O)CNC(F)(Br)C1, 3.948
C-C: CO[C]=O + N#C[C]1CNC(F)(Br)C1, 3.397
C-Br: COC(=O)C1(C#N)CN[C](F)C1 + [Br], 2.950

COC(=O)C1(C(C)(C)C)NCC(OC(F)(F)F)C1S

C-F: COC(=O)C1(C(C)(C)C)NCC(O[C](F)F)C1S + [F], 5.594
C-O: COC(=O)C1(C(C)(C)C)NCC([O])C1S + F[C](F)F, 4.550
C-H: [CH2]C(C)(C)C1(C(=O)OC)NCC(OC(F)(F)F)C1S + [H], 4.467
C-H: [CH2]OC(=O)C1(C(C)(C)C)NCC(OC(F)(F)F)C1S + [H], 4.389
C-O: C[O] + CC(C)(C)C1([C]=O)NCC(OC(F)(F)F)C1S, 4.293
C-H: COC(=O)C1(C(C)(C)C)NC[C](OC(F)(F)F)C1S + [H], 4.273
C-O: COC(=O)C1(C(C)(C)C)NC[CH]C1S + [O]C(F)(F)F, 4.249
N-H: COC(=O)C1(C(C)(C)C)[N]CC(OC(F)(F)F)C1S + [H], 4.128
C-H: COC(=O)C1(C(C)(C)C)NCC(OC(F)(F)F)[C]1S + [H], 3.969
C-H: COC(=O)C1(C(C)(C)C)N[CH]C(OC(F)(F)F)C1S + [H], 3.945
S-H: COC(=O)C1(C(C)(C)C)NCC(OC(F)(F)F)C1[S] + [H], 3.829
C-C: COC(=O)C1([C](C)C)NCC(OC(F)(F)F)C1S + [CH3], 3.614
C-C: CO[C]=O + CC(C)(C)[C]1NCC(OC(F)(F)F)C1S, 3.418
C-S: COC(=O)C1(C(C)(C)C)[CH]C(OC(F)(F)F)CN1 + [SH], 3.035
C-C: COC(=O)[C]1NCC(OC(F)(F)F)C1S + C[C](C)C, 2.793